## Bonds broken and formed (calculated, gas phase, 298.15 K, bond dissociation enthalpies in kJ/mol, ±2 kJ/mol)

C=CC(COC)NC=CC=O + BrBr → C=CC(COC)NC=CBr + O=CBr; broken C-C in C=CC(COC)NC=CC=O 445.2, Br-Br in BrBr 192.5; formed C-Br in C=CC(COC)NC=CBr 350.4, C-Br in O=CBr 283.1; ΔH 637.7 - 633.5 = 4.2 kJ/mol